## Calculated enthalpies of isomers (isolated molecules, 298.15 K)

### C14H20N2O3S (±0.3 kcal/mol)

isomer: ΔH relative to the lowest isomer listed (kcal/mol)
- COC(=O)[C@@H]1[C@H](NCc2ccccc2)SCN1CCO: 0.0
- COC(=O)[C@@H]1[C@@H](NCc2ccccc2)SCN1CCO: 0.8

### C19H27N3S (±0.3 kcal/mol)

- CC[C@@H]1N[C@H](CSc2ccc(CN)c3ccccc23)CC[C@@H]1N: 0.0
- CC[C@@H]1N[C@H](CSc2ccc(CN)c3ccccc23)CC[C@H]1N: 0.7
- CC[C@@H]1N[C@@H](CSc2ccc(CN)c3ccccc23)CC[C@@H]1N: 2.8
- CC[C@@H]1N[C@@H](CSc2ccc(CN)c3ccccc23)CC[C@H]1N: 3.5

### C10H17NO3S (±0.2 kcal/mol)

- C=C[C@@H]1CNCS[C@@]1(OCC)C(=O)OC: 0.0
- C=C[C@@H]1CNCS[C@]1(OCC)C(=O)OC: 2.6

### C4H6F3NO (±0.19 kcal/mol)

- OC/C=N/CC(F)(F)F: 0.0
- OC/C=N\CC(F)(F)F: 7.3

### C5H10ClN (±0.17 kcal/mol)

- CN(C)[C@@H]1C[C@H]1Cl: 0.0
- CN(C)[C@@H]1C[C@@H]1Cl: 1.8

### C8H15NO (±0.2 kcal/mol)

- CC(C)(C)/C=C/C(=O)CN: 0.0
- CC(C)(C)/C=C\C(=O)CN: 5.2

### C9H12F2N4O3 (±0.8 kcal/mol)

- CC(=O)NCOC(=O)c1cnn([C@@H](N)C(F)F)c1: 0.0
- N[C@@H]1CC[C@@H](C(F)(F)OC(=O)c2cnn[nH]2)OC1: 26.6
- CN(CO)c1cc(C(=O)O)nc(C(F)F)c1NN: 27.7

### C9H14N2O (±0.5 kcal/mol)

- NCC(CN)Oc1ccccc1: 0.0
- C=C(C)C/C(=N\CCC#N)OC: 16.2
- C=CCC/C(=N\CCC#N)OC: 20.0
- CO/C(CC1CC1)=N/CCC#N: 26.0
- CO/C(CCC#N)=N/CC1CC1: 27.5
- CO/C(CC#N)=N/CC1CCC1: 27.6